Geometry and vibrations, calculated (isolated molecules, Å, at the energy minimum)

**O=C(Nc1ccon1)Nc1ncnc(F)n1, C7H5FN6O2**

Frequencies (harmonic, cm-1): 33, 47, 81, 87, 103, 203, 204, 225, 236, 343, 365, 411, 468, 498, 596, 596, 634, 656, 703, 714, 720, 755, 773, 804, 827, 838, 885, 892, 916, 948, 983, 1009, 1026, 1033, 1071, 1106, 1167, 1234, 1270, 1323, 1325, 1369, 1393, 1451, 1475, 1514, 1563, 1570, 1620, 1637, 1668, 1794, 3208, 3276, 3320, 3454, 3615
Zero-point energy: 88.7 kcal/mol
Entropy at 298.15 K (vibrations below 60 cm^-1 counted as 60): 469.5 J/(mol K)
Rotational constants (GHz): 1.637, 0.235, 0.206

21
O=C(Nc1ccon1)Nc1ncnc(F)n1 C7H5FN6O2
C -1.387 -0.251 -1.465
C -0.574 -0.836 0.860
H 0.311 1.846 -3.223
H 0.605 0.508 -0.121
N -0.396 0.601 -1.749
O -0.845 -1.523 1.818
C -0.473 1.151 -2.957
N -1.428 -0.879 -0.260
H 3.182 0.011 4.460
N -1.417 0.929 -3.864
C 2.661 0.120 3.525
N 2.429 0.989 1.499
C 1.530 -0.433 3.030
O 3.215 0.963 2.644
F -3.286 -0.206 -4.294
N 0.492 -0.007 0.747
C 1.442 0.161 1.742
H -2.206 -1.507 -0.129
H 0.861 -1.140 3.478
N -2.394 -0.561 -2.296
C -2.325 0.063 -3.445

**O=C(Nc1ccsc1)[C@@]1(S)C[C@@H]2CCC[C@@H]2CO1, C13H17NO2S2**

Frequencies (harmonic, cm-1): 23, 40, 61, 83, 95, 107, 161, 176, 187, 203, 218, 252, 302, 313, 314, 334, 349, 394, 439, 467, 513, 551, 571, 588, 604, 638, 651, 659, 688, 707, 738, 796, 802, 815, 838, 857, 860, 875, 882, 883, 907, 916, 930, 981, 991, 1011, 1022, 1027, 1058, 1076, 1094, 1098, 1109, 1162, 1177, 1192, 1208, 1219, 1250, 1252, 1263, 1283, 1293, 1309, 1318, 1326, 1345, 1359, 1372, 1374, 1409, 1414, 1420, 1464, 1476, 1496, 1501, 1511, 1523, 1588, 1602, 1739, 2707, 3015, 3022, 3033, 3042, 3049, 3062, 3064, 3099, 3107, 3112, 3112, 3120, 3209, 3258, 3291, 3616
Zero-point energy: 178.7 kcal/mol
Entropy at 298.15 K (vibrations below 60 cm^-1 counted as 60): 547.4 J/(mol K)
Rotational constants (GHz): 1.031, 0.153, 0.147

35
O=C(Nc1ccsc1)[C@@]1(S)C[C@@H]2CCC[C@@H]2CO1 C13H17NO2S2
C -2.567 -0.429 -2.890
O -0.031 -0.993 0.052
H 0.571 1.707 2.591
S -4.167 0.206 -4.763
H -3.229 -2.529 -2.630
H 2.320 -1.642 3.103
H 1.411 -0.812 4.346
H 2.600 1.189 4.067
S 1.903 0.065 -1.424
H -1.442 -1.292 -1.372
H 0.509 -2.370 1.418
H 2.979 0.614 1.099
C 0.979 1.030 1.835
C 0.822 -1.367 1.135
H 0.685 2.274 0.070
C 0.293 0.248 -0.520
H -0.288 -0.502 2.732
C -3.347 -1.593 -3.154
H -0.773 1.566 0.731
N -1.578 -0.446 -1.900
H 2.836 2.187 1.869
C 1.819 -0.702 3.343
C -4.255 -1.385 -4.150
C 2.501 1.151 1.918
H 1.855 -1.421 0.778
C 0.712 -0.409 2.307
O -0.750 1.666 -2.137
C -2.903 0.630 -3.690
H 3.843 0.172 3.357
H -4.964 -2.088 -4.551
C -0.738 0.570 -1.606
H 1.778 1.240 -2.051
H -2.468 1.612 -3.690
C 0.282 1.368 0.519
C 2.805 0.484 3.259

**O=C(Nc1ccsc1)[C@@]1(S)C[C@H]2CCC[C@H]2CO1, C13H17NO2S2**

Frequencies (harmonic, cm-1): 18, 31, 72, 77, 88, 110, 134, 180, 191, 211, 236, 239, 272, 304, 337, 344, 373, 399, 433, 467, 479, 595, 598, 604, 621, 640, 660, 670, 677, 699, 761, 779, 797, 804, 821, 855, 877, 879, 890, 909, 913, 917, 918, 956, 979, 1010, 1015, 1033, 1057, 1063, 1097, 1103, 1121, 1161, 1177, 1188, 1205, 1226, 1242, 1256, 1256, 1283, 1289, 1303, 1311, 1328, 1338, 1343, 1362, 1388, 1404, 1415, 1432, 1453, 1478, 1495, 1502, 1510, 1524, 1537, 1627, 1741, 2704, 3023, 3026, 3037, 3044, 3053, 3068, 3077, 3090, 3098, 3105, 3113, 3118, 3244, 3252, 3272, 3605
Zero-point energy: 178.7 kcal/mol
Entropy at 298.15 K (vibrations below 60 cm^-1 counted as 60): 547.7 J/(mol K)
Rotational constants (GHz): 0.710, 0.172, 0.161

35
O=C(Nc1ccsc1)[C@@]1(S)C[C@H]2CCC[C@H]2CO1 C13H17NO2S2
C -1.442 -1.431 -1.509
H -2.602 -2.660 1.374
S -1.058 1.810 -2.030
N 1.152 1.759 0.867
C -2.360 -1.270 -0.291
H -1.651 -4.364 0.031
H 0.317 1.656 1.421
H 3.673 2.470 -0.246
C 2.267 2.367 1.456
H -0.116 -3.541 0.173
H 0.498 -0.700 -2.160
C -2.420 0.158 0.207
C -1.813 -2.285 0.724
C -1.263 -2.946 -1.585
H -3.374 -1.560 -0.584
H 0.086 1.900 -2.720
C -0.308 0.701 -0.751
C 4.377 3.282 1.638
H -2.976 0.787 -0.495
O -1.118 0.716 0.399
H -1.900 -1.021 -2.409
O 1.941 1.335 -1.240
H 0.458 -1.257 -0.493
C 2.272 2.733 2.777
H -1.073 -1.801 1.363
C 1.056 1.306 -0.403
C 3.489 2.683 0.792
S 3.752 3.463 3.217
H -2.147 -3.385 -2.051
H 1.481 2.608 3.498
H -0.399 -3.238 -2.182
C -1.157 -3.406 -0.116
C -0.113 -0.724 -1.260
H -2.900 0.225 1.181
H 5.370 3.626 1.406

**O=C(Nc1ccsc1)[C@@H]1COC[C@@H]2NCC[C@H]2C1, C13H18N2O2S**

Frequencies (harmonic, cm-1): 26, 35, 67, 81, 93, 110, 140, 177, 212, 259, 276, 298, 318, 349, 355, 364, 411, 462, 467, 500, 539, 586, 615, 631, 655, 684, 688, 709, 758, 775, 804, 817, 823, 849, 861, 885, 892, 898, 920, 937, 948, 956, 977, 985, 998, 1035, 1067, 1096, 1099, 1112, 1118, 1134, 1156, 1174, 1180, 1196, 1215, 1243, 1260, 1272, 1290, 1301, 1308, 1311, 1344, 1353, 1360, 1368, 1369, 1391, 1400, 1404, 1413, 1419, 1464, 1466, 1493, 1498, 1506, 1511, 1520, 1596, 1614, 1731, 3007, 3015, 3022, 3024, 3030, 3034, 3039, 3057, 3084, 3089, 3104, 3109, 3111, 3206, 3257, 3293, 3516, 3560
Zero-point energy: 190.9 kcal/mol
Entropy at 298.15 K (vibrations below 60 cm^-1 counted as 60): 531.0 J/(mol K)
Rotational constants (GHz): 0.727, 0.195, 0.190

36
O=C(Nc1ccsc1)[C@@H]1COC[C@@H]2NCC[C@H]2C1 C13H18N2O2S
H -0.731 -0.401 2.869
S 3.226 4.557 0.798
H 0.591 -3.291 -0.689
H -2.147 0.726 1.134
H 4.878 3.590 -0.712
H 0.836 -1.867 -1.708
H 1.643 0.254 0.467
H -2.404 -0.999 1.327
C -2.673 -0.248 -1.408
H -3.143 -1.299 -3.289
C 2.199 2.227 0.786
C 3.343 2.163 -0.065
N -1.630 -2.256 -2.166
C 0.395 -2.218 -0.777
C -1.103 -1.954 -0.820
C 2.011 3.471 1.327
H 1.282 -1.566 2.267
O -0.146 1.980 2.384
C 0.299 1.025 1.768
C 0.465 -1.544 1.547
H -1.596 -0.460 -3.262
C -1.691 -0.251 0.968
N 1.412 1.089 0.991
H -2.309 -3.000 -2.103
H 3.658 1.266 -0.579
C -2.298 -1.036 -2.656
C -0.417 -0.324 1.825
H -0.116 -2.461 1.676
H -1.606 -2.589 -0.084
O 1.077 -1.522 0.261
C -1.458 -0.489 -0.516
H -2.856 0.809 -1.595
H 1.229 3.782 1.993
H -0.643 0.152 -0.869
C 3.991 3.359 -0.148
H -3.567 -0.676 -0.944